**Conformers, calculated (gas phase, atoms numbered as in the SMILES, hydrogens last, ±0.1 kcal/mol)**

CC(=O)[C@@H]1CCC[C@@H](O)O1:

{"conformer": "1", "shape": "C1-C2-C4-C5 107°; C7-C8-O9-H22 -177°; C2 on C4 equatorial; O9 on C8 axial", "delta_e_kcal_per_mol": 0.00}
{"conformer": "2", "shape": "C1-C2-C4-C5 148°; C7-C8-O9-H22 30°; C2 on C4 equatorial; O9 on C8 axial", "delta_e_kcal_per_mol": 2.41}
{"conformer": "3", "shape": "C1-C2-C4-C5 156°; C7-C8-O9-H22 -174°", "delta_e_kcal_per_mol": 3.60}
{"conformer": "4", "shape": "C1-C2-C4-C5 99°; C7-C8-O9-H22 -176°", "delta_e_kcal_per_mol": 3.74}

CC(=O)[C@@H]1CCC[C@H](O)O1:

{"conformer": "1", "shape": "C1-C2-C4-C5 107°; C7-C8-O9-H22 -178°; C2 on C4 equatorial; O9 on C8 equatorial", "delta_e_kcal_per_mol": 0.00}
{"conformer": "2", "shape": "C1-C2-C4-C5 -65°; C7-C8-O9-H22 -161°; hydrogen bond O9-H···O3 2.05 Å", "delta_e_kcal_per_mol": 2.59}
{"conformer": "3", "shape": "C1-C2-C4-C5 98°; C7-C8-O9-H22 178°", "delta_e_kcal_per_mol": 3.59}
{"conformer": "4", "shape": "C1-C2-C4-C5 -83°; C7-C8-O9-H22 -70°; C2 on C4 equatorial; O9 on C8 equatorial", "delta_e_kcal_per_mol": 3.81}

CC(=O)N[C@@H]1CCC[C@@H](Br)O1:

{"conformer": "1", "shape": "C1-C2-N4-C5 -174°; C2-N4-C5-C6 -84°; N4 on C5 equatorial; Br10 on C9 axial", "delta_e_kcal_per_mol": 0.00}
{"conformer": "2", "shape": "C1-C2-N4-C5 169°; C2-N4-C5-C6 57°; N4 on C5 equatorial; Br10 on C9 axial", "delta_e_kcal_per_mol": 0.82}
{"conformer": "3", "shape": "C1-C2-N4-C5 -13°; C2-N4-C5-C6 68°; N4 on C5 equatorial; Br10 on C9 axial", "delta_e_kcal_per_mol": 3.14}
{"conformer": "4", "shape": "C1-C2-N4-C5 16°; C2-N4-C5-C6 -165°", "delta_e_kcal_per_mol": 3.30}
{"conformer": "5", "shape": "C1-C2-N4-C5 -2°; C2-N4-C5-C6 75°; N4 on C5 equatorial; Br10 on C9 axial", "delta_e_kcal_per_mol": 4.08}

CC(=O)N[C@@H]1CCC[C@@H](C)O1:

{"conformer": "1", "shape": "C1-C2-N4-C5 12°; C2-N4-C5-C6 -169°; N4 on C5 axial; C10 on C9 equatorial", "delta_e_kcal_per_mol": 0.00}
{"conformer": "2", "shape": "C1-C2-N4-C5 -168°; C2-N4-C5-C6 -76°; N4 on C5 axial; C10 on C9 equatorial", "delta_e_kcal_per_mol": 0.92}
{"conformer": "3", "shape": "C1-C2-N4-C5 -169°; C2-N4-C5-C6 -147°; N4 on C5 equatorial; C10 on C9 axial", "delta_e_kcal_per_mol": 1.15}
{"conformer": "4", "shape": "C1-C2-N4-C5 -176°; C2-N4-C5-C6 -84°; N4 on C5 equatorial; C10 on C9 axial", "delta_e_kcal_per_mol": 1.55}
{"conformer": "5", "shape": "C1-C2-N4-C5 18°; C2-N4-C5-C6 -166°; N4 on C5 equatorial; C10 on C9 axial", "delta_e_kcal_per_mol": 1.98}